Geometry, computed (gas phase, Å, at the energy minimum)

O[C@@H](/C=C/c1cccs1)c1ccc(Cl)cc1, C13H11ClOS:

27
O[C@@H](/C=C/c1cccs1)c1ccc(Cl)cc1 C13H11ClOS
O 0.9359 2.6961 0.0226
C 0.9984 1.2862 0.2010
C -0.3656 0.7227 0.4572
C -0.6970 0.1057 1.5986
C -1.9923 -0.4664 1.9176
C -2.3602 -1.0410 3.1092
C -3.7022 -1.5036 3.1154
C -4.3319 -1.2754 1.9257
S -3.3023 -0.5018 0.7967
C 1.6114 0.6835 -1.0415
C 1.8156 1.4352 -2.1935
C 2.3607 0.8484 -3.3320
C 2.7000 -0.4952 -3.3081
Cl 3.3851 -1.2286 -4.7205
C 2.5032 -1.2644 -2.1678
C 1.9573 -0.6675 -1.0405
H 0.4375 3.0554 0.7595
H 1.6417 1.0468 1.0557
H -1.0884 0.8491 -0.3432
H 0.0523 0.0043 2.3778
H -1.6847 -1.1232 3.9478
H -4.1764 -1.9817 3.9578
H -5.3430 -1.5221 1.6501
H 1.5537 2.4818 -2.1968
H 2.5228 1.4281 -4.2286
H 2.7741 -2.3096 -2.1691
H 1.7942 -1.2627 -0.1509

Rotational constants (GHz): 0.902, 0.158, 0.146

O[C@@H](/C=C/c1ccncc1)Oc1ccccc1, C14H13NO2:

30
O[C@@H](/C=C/c1ccncc1)Oc1ccccc1 C14H13NO2
O -0.6177 2.5693 -0.0557
C -0.1441 1.3398 0.4303
C -1.2629 0.3532 0.5731
C -1.2631 -0.8752 0.0496
C -2.3549 -1.8484 0.1667
C -2.3122 -3.0189 -0.5890
C -3.3462 -3.9414 -0.4845
N -4.4032 -3.7838 0.3136
C -4.4375 -2.6620 1.0420
C -3.4580 -1.6819 1.0075
O 0.8398 0.7834 -0.4011
C 2.0958 1.3367 -0.3630
C 2.3911 2.5672 0.2146
C 3.7099 3.0185 0.2037
C 4.7178 2.2689 -0.3856
C 4.4036 1.0463 -0.9734
C 3.0987 0.5780 -0.9616
H -1.0873 2.3951 -0.8768
H 0.2896 1.5718 1.4059
H -2.1064 0.7294 1.1385
H -0.3982 -1.1940 -0.5179
H -1.4818 -3.2097 -1.2552
H -3.3230 -4.8519 -1.0694
H -5.2954 -2.5469 1.6917
H -3.5568 -0.8107 1.6392
H 1.6119 3.1816 0.6375
H 3.9395 3.9744 0.6531
H 5.7348 2.6326 -0.3923
H 5.1774 0.4513 -1.4373
H 2.8386 -0.3727 -1.4044

Rotational constants (GHz): 1.430, 0.171, 0.156

O[C@@H](/C=C\c1ccncc1)Oc1ccccc1, C14H13NO2:

30
O[C@@H](/C=C\c1ccncc1)Oc1ccccc1 C14H13NO2
O 1.9833 -0.1467 -0.7120
C 1.0462 0.0125 0.3254
C 1.2570 -0.9492 1.4529
C 0.6896 -2.1548 1.5755
C -0.2354 -2.8034 0.6353
C -0.1475 -2.6711 -0.7516
C -1.0801 -3.3231 -1.5503
N -2.0703 -4.0840 -1.0793
C -2.1381 -4.2208 0.2481
C -1.2542 -3.6190 1.1317
O 1.1265 1.2904 0.9116
C 0.5957 2.3476 0.2145
C 0.2728 2.3081 -1.1380
C -0.2722 3.4432 -1.7355
C -0.4810 4.6048 -1.0058
C -0.1408 4.6327 0.3446
C 0.3940 3.5095 0.9559
H 2.8611 -0.1640 -0.3202
H 0.0709 -0.1179 -0.1439
H 1.9048 -0.5862 2.2413
H 0.8925 -2.7128 2.4823
H 0.6479 -2.0993 -1.2069
H -1.0232 -3.2330 -2.6274
H -2.9387 -4.8462 0.6211
H -1.3630 -3.7742 2.1966
H 0.4676 1.4266 -1.7282
H -0.5219 3.4125 -2.7867
H -0.8998 5.4797 -1.4810
H -0.2983 5.5302 0.9256
H 0.6546 3.5082 2.0044

Rotational constants (GHz): 0.980, 0.218, 0.202

O[C@@H](/C=C\c1ccncc1)c1ccc(F)cc1, C14H12FNO:

29
O[C@@H](/C=C\c1ccncc1)c1ccc(F)cc1 C14H12FNO
O 1.9166 -1.6921 0.1166
C 0.9270 -0.6929 -0.1151
C 1.2622 0.5616 0.6391
C 0.5716 1.0883 1.6589
C -0.6467 0.5491 2.2877
C -1.6792 1.4181 2.6434
C -2.8247 0.9108 3.2408
N -3.0071 -0.3823 3.5208
C -2.0086 -1.2081 3.2001
C -0.8264 -0.8001 2.5946
C 0.8688 -0.4083 -1.5965
C -0.2459 0.2526 -2.1111
C -0.3256 0.5721 -3.4597
C 0.7287 0.2148 -4.2820
F 0.6587 0.5163 -5.5898
C 1.8453 -0.4443 -3.8061
C 1.9112 -0.7537 -2.4503
H 2.1553 -1.6568 1.0451
H -0.0528 -1.0606 0.1962
H 2.1399 1.0879 0.2805
H 0.9076 2.0399 2.0555
H -1.5936 2.4788 2.4500
H -3.6357 1.5744 3.5115
H -2.1577 -2.2516 3.4456
H -0.0537 -1.5279 2.3913
H -1.0611 0.5215 -1.4509
H -1.1828 1.0807 -3.8750
H 2.6407 -0.7100 -4.4863
H 2.7678 -1.2780 -2.0548

Rotational constants (GHz): 1.047, 0.207, 0.190

O[C@@H](/C=C\c1ccncc1)c1cccs1, C12H11NOS:

26
O[C@@H](/C=C\c1ccncc1)c1cccs1 C12H11NOS
O 2.5689 -0.8652 -1.4289
C 1.4580 -0.4138 -0.6539
C 1.0376 -1.6032 0.1566
C -0.2093 -2.0166 0.4096
C -1.4623 -1.3690 -0.0027
C -2.5579 -2.1501 -0.3757
C -3.7357 -1.5309 -0.7680
N -3.9056 -0.2054 -0.8001
C -2.8641 0.5368 -0.4186
C -1.6407 0.0147 -0.0154
C 1.8286 0.7772 0.1828
C 1.5173 2.0864 -0.0711
C 2.0595 2.9824 0.8900
C 2.7734 2.3309 1.8548
S 2.7897 0.6387 1.6024
H 2.9799 -0.0931 -1.8250
H 0.6423 -0.1030 -1.3134
H 1.8669 -2.1989 0.5200
H -0.3254 -2.9467 0.9535
H -2.4891 -3.2294 -0.3693
H -4.5879 -2.1260 -1.0699
H -3.0167 1.6086 -0.4286
H -0.8567 0.6784 0.3196
H 0.9153 2.3897 -0.9161
H 1.9255 4.0524 0.8675
H 3.2884 2.7550 2.6998

Rotational constants (GHz): 1.048, 0.310, 0.271

O[C@@H](Cl)/C=C/Oc1ccccc1, C9H9ClO2:

21
O[C@@H](Cl)/C=C/Oc1ccccc1 C9H9ClO2
O 2.1334 -2.8878 -0.6513
C 0.9886 -3.3030 -1.3058
Cl 0.2607 -4.7483 -0.4538
C -0.0167 -2.2139 -1.3458
C 0.2359 -1.0050 -0.8535
O -0.6771 -0.0017 -0.9819
C -0.6266 1.0132 -0.0552
C -0.1769 0.8204 1.2451
C -0.1838 1.8972 2.1285
C -0.6466 3.1421 1.7242
C -1.1093 3.3131 0.4217
C -1.0988 2.2527 -0.4726
H 2.7658 -3.6097 -0.6590
H 1.2034 -3.6971 -2.2978
H -0.9704 -2.4384 -1.7998
H 1.1733 -0.7442 -0.3826
H 0.1532 -0.1548 1.5724
H 0.1654 1.7511 3.1407
H -0.6526 3.9711 2.4166
H -1.4745 4.2775 0.0987
H -1.4464 2.3653 -1.4890

Rotational constants (GHz): 2.368, 0.298, 0.285